Computed tautomeric equilibria (isolated molecules, 298.15 K, ±0.5 kcal/mol)

| tautomer A | tautomer B | ΔH (A to B) (kcal/mol) | ΔG (A to B) (kcal/mol) |
| --- | --- | --- | --- |
| COC(=O)CCCNC(C)=O | C=C(O)NCCCC(=O)OC | 24.5 | 25.5 |
| COC(=O)CCCNC(C)=O | COC(=O)CCCN=C(C)O | 11.8 | 13.2 |
| COC(=O)CCCNC(C)=O | COC(O)=CCCN=C(C)O | 35.3 | 36.3 |
| COC(=O)CCCNC(C)=O | COC(O)=CCCNC(C)=O | 25.3 | 25.2 |
| COC(=O)CCCS(C)(=O)=O | COC(O)=CCCS(C)(=O)=O | 23.4 | 23.2 |